Calculated positions (Å), relaxed positions (Å), forces (eV/Å, ±0.009) and work on the way back, half of force times distance (eV), a distorted molecule. Atoms in the order of the SMILES, hydrogens last

**O=C[C@H](/C=C/C(F)(F)F)[N+](=O)[O-]**

atom x y z x0 y0 z0 Fx Fy Fz work
O1 -2.293 0.353 -1.964 -2.199 0.330 -1.943 4.849 -0.138 0.744 0.237
C2 -1.014 0.412 -1.904 -1.006 0.437 -1.979 -5.016 2.036 -2.636 0.104
C3 -0.153 -0.525 -1.155 -0.112 -0.467 -1.125 0.457 1.521 2.413 0.090
C4 0.287 0.187 0.226 0.204 0.201 0.175 -2.576 -2.463 -1.912 0.138
C5 -0.291 -0.200 1.347 -0.287 -0.250 1.324 0.035 -2.336 -1.355 0.074
C6 -0.039 0.452 2.591 -0.021 0.426 2.629 0.489 -3.002 2.971 0.100
F7 0.656 -0.379 3.506 0.604 -0.404 3.472 -1.369 -0.083 -0.984 0.053
F8 -1.188 0.755 3.133 -1.165 0.794 3.213 -1.103 0.481 0.974 0.036
F9 0.721 1.441 2.556 0.736 1.515 2.500 1.952 4.030 -0.806 0.186
N10 1.078 -0.647 -1.930 1.162 -0.712 -1.878 1.897 -4.479 0.183 0.230
O11 1.768 0.313 -2.177 1.829 0.277 -2.145 -0.269 0.302 -0.290 -0.018
O12 1.408 -1.878 -2.118 1.425 -1.861 -2.183 -0.550 2.882 -0.129 0.024
H13 -0.505 1.228 -2.592 -0.485 1.189 -2.592 -0.572 -1.497 1.552 0.023
H14 -0.611 -1.507 -0.985 -0.596 -1.430 -0.993 0.296 0.442 -0.159 0.020
H15 0.827 1.058 0.181 0.827 1.084 0.135 1.429 1.779 -0.394 0.032
H16 -0.874 -1.123 1.434 -0.913 -1.129 1.387 0.054 0.522 -0.171 0.001

Sum of the work: 1.332 eV. Energy above the relaxed shape: 1.358 eV